## Acidities, computed (gas phase, 298.15 K, machine-learned potential, ±1.8 kJ/mol)

### COC(=O)CSC

ion formed: atom, deprotonation enthalpy (kJ/mol)
COC(=O)[CH-]SC: C, 1505.7

### OCc1ccn[nH]1

OCc1ccn[n-]1: N, 1449.7
[O-]Cc1ccn[nH]1: O, 1506.0